## Acidities, calculated (gas phase, 298.15 K, machine-learned potential, ±0.5 kcal/mol)

### C=C(C)C(=O)CC=O

ion formed: atom; deprotonation enthalpy (kcal/mol)
C=C(C)C(=O)[CH-]C=O: C; 337.0

### CCCC=CC(=O)CF

CCCC=CC(=O)[CH-]F: C; 362.0